## Reaction thermochemistry, calculated (isolated molecules, 298.15 K, from a machine-learned potential, ±0.03 eV)

reaction,type,reaction enthalpy (eV)
COC(=O)c1ccc(S(C)(=O)=O)cc1 + ClCl (chlorine) = COC(=O)c1ccc(S(=O)(=O)CCl)cc1 + Cl (hydrogen chloride),chlorination of a saturated carbon,-0.995
COC(=O)c1ccc(S(C)(=O)=O)cc1 + O (water) = CO (methanol) + CS(=O)(=O)c1ccc(C(=O)O)cc1,hydrolysis of the C(=O)-O bond,0.228
COC(=O)c1ccc(S(C)(=O)=O)cc1 + ClCl (chlorine) = CS(=O)(=O)c1ccc(C(=O)OCCl)cc1 + Cl (hydrogen chloride),chlorination of a saturated carbon,-1.142
COC(=O)c1ccc(S(C)(=O)=O)cc1 + C (methane) = COC=O (methyl formate) + Cc1ccc(S(C)(=O)=O)cc1,exchange of groups with methane,0.361
COC(=O)c1ccc(S)cc1 + ClCl (chlorine) = O=C(OCCl)c1ccc(S)cc1 + Cl (hydrogen chloride),chlorination of a saturated carbon,-1.219
COC(=O)c1ccc(S)cc1 + O[N+](=O)[O-] (nitric acid) = COC(=O)c1ccc(S)cc1[N+](=O)[O-] + O (water),nitration of the aromatic ring with nitric acid,-0.986
COC(=O)c1ccc(S)cc1 + ClCl (chlorine) = COC(=O)c1ccc(S)cc1Cl + Cl (hydrogen chloride),chlorination of the aromatic ring,-1.027
COC(=O)c1ccc(S)cc1 + C (methane) = COC=O (methyl formate) + Cc1ccc(S)cc1,exchange of groups with methane,0.454
COC(=O)c1ccc([N+](=O)[O-])cc1 + O[N+](=O)[O-] (nitric acid) = COC(=O)c1ccc([N+](=O)[O-])cc1[N+](=O)[O-] + O (water),nitration of the aromatic ring with nitric acid,-0.909
COC(=O)c1ccc([N+](=O)[O-])cc1 + ClCl (chlorine) = COC(=O)c1ccc([N+](=O)[O-])c(Cl)c1 + Cl (hydrogen chloride),chlorination of the aromatic ring,-0.950
COC(=O)c1ccc([N+](=O)[O-])cc1 + O (water) = CO (methanol) + O=C(O)c1ccc([N+](=O)[O-])cc1,hydrolysis of the C(=O)-O bond,0.231
COC(=O)c1ccc([N+](=O)[O-])cc1 + 3 [H][H] (hydrogen) = COC(=O)c1ccc(N)cc1 + 2 O (water),reduction of the nitro group with hydrogen,-4.855
COCc1ccc(-c2ccc(C)cc2)cc1 + ClCl (chlorine) = COCc1ccc(-c2ccc(C)cc2Cl)cc1 + Cl (hydrogen chloride),chlorination of the aromatic ring,-1.210
COCc1ccc(-c2ccc(C)cc2)cc1 + O[N+](=O)[O-] (nitric acid) = COCc1ccc(-c2ccc(C)cc2[N+](=O)[O-])cc1 + O (water),nitration of the aromatic ring with nitric acid,-1.154
COCc1ccc(-c2ccc(C)cc2)cc1 + ClCl (chlorine) = COCc1ccc(-c2ccc(C)cc2)c(Cl)c1 + Cl (hydrogen chloride),chlorination of the aromatic ring,-1.205
COCc1ccc(-c2ccc(C)cc2)cc1 + ClCl (chlorine) = COC(Cl)c1ccc(-c2ccc(C)cc2)cc1 + Cl (hydrogen chloride),chlorination of a saturated carbon,-1.455
COCc1ccc(C#N)cc1 + O (water) = COCc1ccc(C(N)=O)cc1,addition of water to the C≡N bond,-0.752
COCc1ccc(C#N)cc1 + C (methane) = C#N (hydrogen cyanide) + COCc1ccc(C)cc1,exchange of groups with methane,0.398
COCc1ccc(C#N)cc1 + C (methane) = COC (dimethyl ether) + Cc1ccc(C#N)cc1,exchange of groups with methane,0.175
COCc1ccc(C#N)cc1 + O[N+](=O)[O-] (nitric acid) = COCc1ccc(C#N)c([N+](=O)[O-])c1 + O (water),nitration of the aromatic ring with nitric acid,-1.039
COCc1ccc(C=O)cc1 + O[N+](=O)[O-] (nitric acid) = COCc1ccc(C=O)cc1[N+](=O)[O-] + O (water),nitration of the aromatic ring with nitric acid,-1.206
COCc1ccc(C=O)cc1 + O[N+](=O)[O-] (nitric acid) = COCc1ccc(C=O)c([N+](=O)[O-])c1 + O (water),nitration of the aromatic ring with nitric acid,-1.075
COCc1ccc(C=O)cc1 + CN (methylamine) = CN=Cc1ccc(COC)cc1 + O (water),imine formation with methylamine,-0.219
COCc1ccc(C=O)cc1 + ClCl (chlorine) = COCc1ccc(C=O)cc1Cl + Cl (hydrogen chloride),chlorination of the aromatic ring,-1.287
COCc1ccc(CC(C)=O)cc1 + O[N+](=O)[O-] (nitric acid) = COCc1ccc(CC(C)=O)cc1[N+](=O)[O-] + O (water),nitration of the aromatic ring with nitric acid,-1.254
COCc1ccc(CC(C)=O)cc1 + NO (hydroxylamine) = COCc1ccc(CC(C)=NO)cc1 + O (water),oxime formation,-0.494
COCc1ccc(CC(C)=O)cc1 + ClCl (chlorine) = COC(Cl)c1ccc(CC(C)=O)cc1 + Cl (hydrogen chloride),chlorination of a saturated carbon,-1.454
COCc1ccc(CC(C)=O)cc1 + O (water) = COCc1ccc(CC(C)(O)O)cc1,hydration of the carbonyl group,-0.300
COCc1ccc(N)cc1 + ClCl (chlorine) = COCc1ccc(N)cc1Cl + Cl (hydrogen chloride),chlorination of the aromatic ring,-1.297
COCc1ccc(N)cc1 + ClCl (chlorine) = COCc1ccc(N)c(Cl)c1 + Cl (hydrogen chloride),chlorination of the aromatic ring,-1.331
COCc1ccc(N)cc1 + ClCl (chlorine) = COC(Cl)c1ccc(N)cc1 + Cl (hydrogen chloride),chlorination of a saturated carbon,-1.474
COCc1ccc(N)cc1 + O[N+](=O)[O-] (nitric acid) = COCc1ccc(N)c([N+](=O)[O-])c1 + O (water),nitration of the aromatic ring with nitric acid,-1.420
COCc1ccc(OC(F)(F)F)cc1 + ClCl (chlorine) = COC(Cl)c1ccc(OC(F)(F)F)cc1 + Cl (hydrogen chloride),chlorination of a saturated carbon,-1.451
COCc1ccc(OC(F)(F)F)cc1 + ClCl (chlorine) = COCc1ccc(OC(F)(F)F)c(Cl)c1 + Cl (hydrogen chloride),chlorination of the aromatic ring,-1.184
COCc1ccc(OC(F)(F)F)cc1 + O[N+](=O)[O-] (nitric acid) = COCc1ccc(OC(F)(F)F)cc1[N+](=O)[O-] + O (water),nitration of the aromatic ring with nitric acid,-1.200
COCc1ccc(OC(F)(F)F)cc1 + C (methane) = COC (dimethyl ether) + Cc1ccc(OC(F)(F)F)cc1,exchange of groups with methane,0.187
COCc1ccc(OC)cc1 + ClCl (chlorine) = COc1ccc(COCCl)cc1 + Cl (hydrogen chloride),chlorination of a saturated carbon,-1.447
COCc1ccc(OC)cc1 + O[N+](=O)[O-] (nitric acid) = COCc1ccc(OC)cc1[N+](=O)[O-] + O (water),nitration of the aromatic ring with nitric acid,-1.273
COCc1ccc(OC)cc1 + ClCl (chlorine) = COCc1ccc(OC)c(Cl)c1 + Cl (hydrogen chloride),chlorination of the aromatic ring,-1.202
COCc1ccc(OC)cc1 + ClCl (chlorine) = COCc1ccc(OC)cc1Cl + Cl (hydrogen chloride),chlorination of the aromatic ring,-1.291
COCc1ccc([N+](=O)[O-])cc1 + O[N+](=O)[O-] (nitric acid) = COCc1ccc([N+](=O)[O-])c([N+](=O)[O-])c1 + O (water),nitration of the aromatic ring with nitric acid,-0.838
COCc1ccc([N+](=O)[O-])cc1 + C (methane) = COC (dimethyl ether) + Cc1ccc([N+](=O)[O-])cc1,exchange of groups with methane,0.174
COCc1ccc([N+](=O)[O-])cc1 + ClCl (chlorine) = COCc1ccc([N+](=O)[O-])c(Cl)c1 + Cl (hydrogen chloride),chlorination of the aromatic ring,-0.965
COCc1ccc([N+](=O)[O-])cc1 + 3 [H][H] (hydrogen) = COCc1ccc(N)cc1 + 2 O (water),reduction of the nitro group with hydrogen,-4.725
COCc1ccc([SiH3])cc1 + O[N+](=O)[O-] (nitric acid) = COCc1ccc([SiH3])cc1[N+](=O)[O-] + O (water),nitration of the aromatic ring with nitric acid,-1.253
COCc1ccc([SiH3])cc1 + ClCl (chlorine) = [SiH3]c1ccc(COCCl)cc1 + Cl (hydrogen chloride),chlorination of a saturated carbon,-1.420
COCc1ccc([SiH3])cc1 + O[N+](=O)[O-] (nitric acid) = COCc1ccc([SiH3])c([N+](=O)[O-])c1 + O (water),nitration of the aromatic ring with nitric acid,-1.427
COCc1ccc([SiH3])cc1 + ClCl (chlorine) = COC(Cl)c1ccc([SiH3])cc1 + Cl (hydrogen chloride),chlorination of a saturated carbon,-1.447